## Bond lengths and angles, calculated (gas phase, atoms numbered as in the SMILES, hydrogens last)

### COC[C@@H]1N[C@@H](S(N)(=O)=O)[C@@H]2[C@H](F)[C@@H](B(O)O)CN[C@H]21

| bond | length (Å) |
| --- | --- |
| C1-O2 | 1.415 |
| O2-C3 | 1.413 |
| C3-C4 | 1.515 |
| C4-N5 | 1.476 |
| N5-C6 | 1.466 |
| C6-S7 | 1.787 |
| S7-N8 | 1.643 |
| S7=O9 | 1.431 |
| S7=O10 | 1.428 |
| C6-C11 | 1.523 |
| C11-C12 | 1.511 |
| C12-F13 | 1.403 |
| C12-C14 | 1.528 |
| C14-B15 | 1.593 |
| B15-O16 | 1.361 |
| B15-O17 | 1.358 |
| C14-C18 | 1.536 |
| C18-N19 | 1.478 |
| N19-C20 | 1.454 |
| C20-C4 | 1.518 |
| C20-C11 | 1.523 |

| angle | value (degrees) |
| --- | --- |
| C1-O2-C3 | 113.1 |
| O2-C3-C4 | 111.9 |
| C3-C4-N5 | 111.0 |
| C3-C4-C20 | 114.2 |
| N5-C4-C20 | 103.4 |
| C4-N5-C6 | 108.5 |
| N5-C6-S7 | 109.2 |
| N5-C6-C11 | 105.4 |
| S7-C6-C11 | 112.9 |
| C6-S7-N8 | 102.1 |
| C6-S7-O9 | 108.1 |
| C6-S7-O10 | 107.3 |
| N8-S7-O9 | 106.5 |
| N8-S7-O10 | 110.0 |

### COC[C@@H]1N[C@@H](S(N)(=O)=O)[C@H]2[C@@H](F)[C@@H](B(O)O)CN[C@@H]21

| bond | length (Å) |
| --- | --- |
| C1-O2 | 1.411 |
| O2-C3 | 1.414 |
| C3-C4 | 1.516 |
| C4-N5 | 1.470 |
| N5-C6 | 1.443 |
| C6-S7 | 1.801 |
| S7-N8 | 1.643 |
| S7=O9 | 1.430 |
| S7=O10 | 1.434 |
| C6-C11 | 1.526 |
| C11-C12 | 1.509 |
| C12-F13 | 1.422 |
| C12-C14 | 1.527 |
| C14-B15 | 1.586 |
| B15-O16 | 1.361 |
| B15-O17 | 1.362 |
| C14-C18 | 1.552 |
| C18-N19 | 1.463 |
| N19-C20 | 1.451 |
| C20-C4 | 1.534 |
| C20-C11 | 1.530 |

| angle | value (degrees) |
| --- | --- |
| C1-O2-C3 | 111.4 |
| O2-C3-C4 | 109.9 |
| C3-C4-N5 | 110.9 |
| C3-C4-C20 | 114.0 |
| N5-C4-C20 | 104.3 |
| C4-N5-C6 | 112.5 |
| N5-C6-S7 | 113.1 |
| N5-C6-C11 | 102.7 |
| S7-C6-C11 | 118.5 |
| C6-S7-N8 | 105.6 |
| C6-S7-O9 | 107.0 |
| C6-S7-O10 | 106.1 |
| N8-S7-O9 | 111.3 |
| N8-S7-O10 | 105.0 |